Enthalpies of homolysis (calculated, isolated molecules, 298.15 K, some bonds left out, machine-learned potential, ±0.4 kcal/mol)

CC#CCSCO:

bond: radicals formed, enthalpy of homolysis (kcal/mol)
C-C: [CH3] + [C]#CCSCO, 125.8
C-C: [C]#CC + [CH2]SCO, 117.1
C-S: [CH2]C#CC + OC[S], 62.3
C-S: CC#CC[S] + [CH2]O, 73.7
C-O: [CH2]SCC#CC + [OH], 89.0
C-H: [CH2]C#CCSCO + [H], 90.8
C-H: CC#C[CH]SCO + [H], 84.7
C-H: CC#CCS[CH]O + [H], 91.4
O-H: CC#CCSC[O] + [H], 104.7

CC(F)[N+](=O)[O-]:

C-C: [CH3] + O=[N+]([O-])[CH]F, 93.5
C-F: C[CH][N+](=O)[O-] + [F], 108.1
C-H: [CH2]C(F)[N+](=O)[O-] + [H], 104.0
C-H: C[C](F)[N+](=O)[O-] + [H], 97.2
C-N: C[CH]F + O=[N+][O-], 60.0

BrCCCBr:

C-Br: [Br] + [CH2]CCBr, 71.7
C-C: [CH2]Br + [CH2]CBr, 88.1
C-H: Br[CH]CCBr + [H], 99.5
C-H: BrC[CH]CBr + [H], 95.9

C#CN1CCN=N1:

C-N: [C]#C + C1CN=N[N]1, 107.2
C-H: [C]#CN1CCN=N1 + [H], 118.4
C-H: C#CN1[CH]CN=N1 + [H], 91.8
C-H: C#CN1C[CH]N=N1 + [H], 82.3

CO[SiH2]CC(C)=O:

C-O: [CH3] + CC(=O)C[SiH2][O], 94.7
O-Si: C[O] + CC(=O)C[SiH2], 115.5
C-Si: CO[SiH2] + [CH2]C(C)=O, 86.4
C-C: [CH2][SiH2]OC + C[C]=O, 83.7
C-C: CO[SiH2]C[C]=O + [CH3], 84.5
C-H: [CH2]O[SiH2]CC(C)=O + [H], 97.1
Si-H: CO[SiH]CC(C)=O + [H], 93.1
C-H: CO[SiH2][CH]C(C)=O + [H], 95.0
C-H: [CH2]C(=O)C[SiH2]OC + [H], 96.6

N#CC=CC1CC1O:

C-C: [C]#N + [CH]=CC1CC1O, 134.6
C-C: [CH]=CC#N + OC1[CH]C1, 115.7
C-O: N#CC=CC1[CH]C1 + [OH], 103.2
C-H: N#C[C]=CC1CC1O + [H], 108.1
C-H: N#CC=[C]C1CC1O + [H], 108.2
C-H: N#CC=C[C]1CC1O + [H], 92.7
C-H: N#CC=CC1[CH]C1O + [H], 109.3
C-H: N#CC=CC1C[C]1O + [H], 102.9